## Enthalpies of homolysis, calculated (gas phase, 298.15 K, machine-learned potential, ±1.8 kJ/mol)

### OB(O)C=CBr

bond: radicals formed, enthalpy of homolysis (kJ/mol)
B-O: [OH] (hydroxyl radical) + O[B]C=CBr, 627.0
C-B: O[B]O + [CH]=CBr, 487.9
C-Br: [CH]=CB(O)O + [Br] (bromine atom), 333.2
O-H: [O]B(O)C=CBr + [H] (hydrogen atom), 486.1
C-H: OB(O)[C]=CBr + [H] (hydrogen atom), 437.4
C-H: OB(O)C=[C]Br + [H] (hydrogen atom), 445.9

### OCCC=CBr

C-O: [OH] (hydroxyl radical) + [CH2]CC=CBr, 397.2
C-C: [CH2]O + [CH2]C=CBr, 298.8
C-C: [CH2]CO + [CH]=CBr, 422.6
C-Br: [CH]=CCCO + [Br] (bromine atom), 336.5
O-H: [O]CCC=CBr + [H] (hydrogen atom), 440.8
C-H: O[CH]CC=CBr + [H] (hydrogen atom), 396.3
C-H: OC[CH]C=CBr + [H] (hydrogen atom), 362.7
C-H: OCC[C]=CBr + [H] (hydrogen atom), 444.2
C-H: OCCC=[C]Br + [H] (hydrogen atom), 453.9

### [SiH3]C=CBr

C-Si: [SiH3] + [CH]=CBr, 406.7
C-Br: [CH]=C[SiH3] + [Br] (bromine atom), 328.2
Si-H: [SiH2]C=CBr + [H] (hydrogen atom), 378.4
C-H: [SiH3][C]=CBr + [H] (hydrogen atom), 429.5
C-H: [SiH3]C=[C]Br + [H] (hydrogen atom), 445.4

### CC(=O)OC=CC#N

C-C: [CH3] (methyl radical) + N#CC=CO[C]=O, 406.7
C-O: C[C]=O (acetyl radical) + N#CC=C[O], 312.4
C-O: CC([O])=O + [CH]=CC#N, 430.6
C-C: [CH]=COC(C)=O + [C]#N, 562.9
C-H: [CH2]C(=O)OC=CC#N + [H] (hydrogen atom), 411.2
C-H: CC(=O)O[C]=CC#N + [H] (hydrogen atom), 481.4
C-H: CC(=O)OC=[C]C#N + [H] (hydrogen atom), 458.7

### CC(C)(C)C=CC#N

C-C: [CH3] (methyl radical) + C[C](C)C=CC#N, 292.7
C-C: C[C](C)C (tert-butyl radical) + [CH]=CC#N, 426.3
C-C: [CH]=CC(C)(C)C + [C]#N, 555.8
C-H: [CH2]C(C)(C)C=CC#N + [H] (hydrogen atom), 428.6
C-H: CC(C)(C)[C]=CC#N + [H] (hydrogen atom), 459.7
C-H: CC(C)(C)C=[C]C#N + [H] (hydrogen atom), 443.5

### COCC=CC#N

C-O: [CH3] (methyl radical) + N#CC=CC[O], 354.7
C-O: C[O] (methoxy radical) + [CH2]C=CC#N, 286.2
C-C: [CH2]OC + [CH]=CC#N, 422.7
C-C: [CH]=CCOC + [C]#N, 558.4
C-H: [CH2]OCC=CC#N + [H] (hydrogen atom), 406.4
C-H: CO[CH]C=CC#N + [H] (hydrogen atom), 322.9
C-H: COC[C]=CC#N + [H] (hydrogen atom), 469.1
C-H: COCC=[C]C#N + [H] (hydrogen atom), 451.2

### COc1ccc(C=CC#N)cc1

C-O: [CH3] (methyl radical) + N#CC=Cc1ccc([O])cc1, 266.2
C-O: C[O] (methoxy radical) + N#CC=Cc1cc[c]cc1, 431.0
C-C: COc1cc[c]cc1 + [CH]=CC#N, 509.0
C-C: [CH]=Cc1ccc(OC)cc1 + [C]#N, 558.3
C-H: [CH2]Oc1ccc(C=CC#N)cc1 + [H] (hydrogen atom), 411.9
C-H: COc1[c]cc(C=CC#N)cc1 + [H] (hydrogen atom), 473.3
C-H: COc1c[c]c(C=CC#N)cc1 + [H] (hydrogen atom), 469.9
C-H: COc1ccc([C]=CC#N)cc1 + [H] (hydrogen atom), 445.1
C-H: COc1ccc(C=[C]C#N)cc1 + [H] (hydrogen atom), 445.5

### CS(=O)C=CC#N

C-S: [CH3] (methyl radical) + N#CC=C[S]=O, 213.9
C-S: C[S]=O + [CH]=CC#N, 274.5
C-C: [CH]=CS(C)=O + [C]#N, 543.9
C-H: [CH2]S(=O)C=CC#N + [H] (hydrogen atom), 429.6
C-H: CS(=O)[C]=CC#N + [H] (hydrogen atom), 466.5
C-H: CS(=O)C=[C]C#N + [H] (hydrogen atom), 448.4